One bond to hydrogen stretched or pressed, computed positions (Å) and forces (kJ/mol/Å, ±0.9). Atoms in the order of the SMILES, hydrogens last

| molecule | bond | relaxed length (Å) | length (Å) | force on H, away from its neighbour (kJ/mol/Å) | energy above the relaxed shape (kJ/mol) |
| --- | --- | --- | --- | --- | --- |
| O=C1NC(=O)[C@@H](C2CC2)[C@@H]1F | C10–H19 | 1.092 | 0.961 | 608.9 | 35.0 |
| O/C(=C\Oc1ccccc1)CBr | C9–H18 | 1.081 | 1.189 | -270.8 | 16.3 |

**O=C1NC(=O)[C@@H](C2CC2)[C@@H]1F**

atom x y z Fx Fy Fz
O1 -3.572 -0.963 -0.593 2.7 -0.2 1.4
C2 -2.528 -0.524 -0.195 -6.3 11.2 -1.2
N3 -2.360 0.388 0.832 -1.9 -1.9 0.1
C4 -1.056 0.839 0.996 4.0 1.0 -1.4
O5 -0.692 1.591 1.858 -0.9 -0.3 0.2
C6 -0.220 0.219 -0.121 -5.9 9.7 0.2
C7 1.142 -0.223 0.323 0.0 -2.1 2.0
C8 2.226 -0.357 -0.711 0.2 -0.4 -3.4
C9 2.275 0.756 0.296 -0.4 0.9 0.0
C10 -1.122 -0.873 -0.682 -143.9 525.4 -202.7
F11 -1.087 -0.938 -2.052 -1.2 4.3 -12.5
H12 -3.125 0.724 1.394 -0.4 0.8 0.5
H13 -0.124 0.988 -0.893 0.4 1.0 0.2
H14 1.145 -0.944 1.131 0.4 0.6 -0.8
H15 2.926 -1.171 -0.605 0.0 0.2 0.4
H16 1.970 -0.108 -1.731 0.4 -0.6 1.9
H17 3.007 0.696 1.086 0.0 0.0 0.4
H18 2.054 1.758 -0.041 -0.1 -0.8 0.1
H19 -0.886 -1.739 -0.339 153.2 -548.8 214.8

**O/C(=C\Oc1ccccc1)CBr**

atom x y z Fx Fy Fz
O1 1.878 2.159 1.351 1.5 0.7 -0.8
C2 0.613 1.820 1.701 -0.8 0.9 2.6
C3 0.060 0.649 1.374 -1.2 -2.8 -1.7
O4 0.836 -0.281 0.720 -0.3 -1.2 -0.8
C5 0.261 -0.930 -0.351 -3.5 6.1 -0.2
C6 -0.801 -0.395 -1.070 0.9 -1.1 -1.1
C7 -1.302 -1.105 -2.159 2.0 1.6 4.2
C8 -0.748 -2.324 -2.526 2.1 -9.0 -4.6
C9 0.320 -2.840 -1.797 100.5 -219.9 -65.4
C10 0.827 -2.149 -0.707 7.4 -11.8 -1.8
C11 -0.094 2.838 2.499 -0.4 -0.7 -2.0
Br12 -0.584 4.384 1.402 0.4 -0.2 -0.1
H13 2.238 1.432 0.829 0.1 0.4 0.3
H14 -0.947 0.366 1.641 0.7 0.1 -0.1
H15 -1.212 0.567 -0.799 -0.1 -0.7 0.0
H16 -2.126 -0.690 -2.723 0.8 -1.3 -0.1
H17 -1.141 -2.866 -3.374 -0.4 0.4 0.4
H18 0.802 -3.883 -2.104 -109.2 237.7 70.1
H19 1.652 -2.534 -0.126 -0.5 0.4 0.2
H20 0.535 3.236 3.288 0.8 0.3 0.9
H21 -1.020 2.449 2.905 -0.8 0.2 0.2